Spring of single atoms of O, O25, computed:

Start (Å):
O (1.80, -0.03, 0.03); O (1.34, 1.00, 0.20); O (0.51, 1.62, 0.47); O (-0.66, 1.67, 0.71); O (-1.44, 0.84, 0.93); O (-1.80, -0.17, 1.13); O (-1.20, -1.16, 1.47); O (-0.35, -1.71, 1.62); O (0.76, -1.65, 1.98); O (1.64, -0.85, 2.12); O (1.80, 0.30, 2.27); O (1.23, 1.18, 2.58); O (0.11, 1.70, 2.83); O (-0.87, 1.47, 3.01); O (-1.51, 0.58, 3.19); O (-1.59, -0.44, 3.40); O (-1.08, -1.37, 3.68); O (-0.07, -1.76, 4.06); O (1.02, -1.39, 4.04); O (1.57, -0.48, 4.38); O (1.56, 0.66, 4.70); O (0.90, 1.35, 4.91); O (-0.01, 1.77, 5.10); O (-1.03, 1.18, 5.41); O (-1.72, 0.38, 5.54)

Relaxed: O3 and 11 O2
Energy released: 128.1 eV, ±2%

Relaxed positions (Å):
O (2.16, -0.46, -0.76); O (3.16, 0.22, -0.82); O (0.38, 2.06, -0.15); O (-0.23, 3.10, -0.14); O (-2.98, 1.12, 0.54); O (-2.77, 1.04, -0.65); O (-0.88, -1.12, 1.77); O (-0.54, -1.00, 0.62); O (2.22, -2.44, 1.94); O (3.36, -2.05, 1.84); O (2.70, 1.29, 2.17); O (1.71, 0.63, 2.35); O (-0.95, 2.04, 2.86); O (-1.90, 2.71, 3.19); O (-3.38, -0.03, 3.39); O (-3.60, -1.25, 3.65); O (-2.65, -1.92, 4.14); O (0.22, -1.77, 5.64); O (0.57, -1.74, 4.49); O (3.35, -0.60, 5.90); O (3.52, -0.49, 4.71); O (1.45, 2.22, 5.10); O (0.73, 1.33, 5.48); O (-2.44, 1.49, 6.21); O (-2.29, 0.29, 6.29)

Heated to 2200 K, 1.5 ps at each temperature: 12 O2 and O